Bonds broken and formed (computed, gas phase, 298.15 K, bond dissociation enthalpies in kJ/mol, from a machine-learned potential, ±1.9 kJ/mol)

NCC=CC(N)=O + hydrogen chloride (Cl) → NCl + CC=CC(N)=O; broken N-C in NCC=CC(N)=O 291.1, Cl-H in hydrogen chloride (Cl) 431.1; formed N-Cl in NCl 256.4, C-H in CC=CC(N)=O 359.5; ΔH 722.2 - 615.9 = 106.3 kJ/mol

NCC=CCC(N)=O + hydrogen bromide (Br) → NCC=CBr + acetamide (CC(N)=O); broken C-C in NCC=CCC(N)=O 416.0, Br-H in hydrogen bromide (Br) 364.7; formed C-Br in NCC=CBr 336.8, C-H in acetamide (CC(N)=O) 412.2; ΔH 780.7 - 749.0 = 31.7 kJ/mol

NCC=CCCO + hydrogen peroxide (OO) → OCO + NCC=CCO; broken C-C in NCC=CCCO 307.4, O-O in hydrogen peroxide (OO) 209.5; formed C-O in OCO 412.8, C-O in NCC=CCO 332.2; ΔH 516.9 - 745.0 = -228.1 kJ/mol

NCC=CCN + water (O) → hydroxylamine (NO) + CC=CCN; broken N-C in NCC=CCN 296.9, O-H in water (O) 496.4; formed N-O in hydroxylamine (NO) 265.9, C-H in CC=CCN 365.3; ΔH 793.3 - 631.2 = 162.1 kJ/mol

NCC=CCS + hydrogen bromide (Br) → SCC=CCBr + ammonia (N); broken C-N in NCC=CCS 295.5, Br-H in hydrogen bromide (Br) 364.7; formed C-Br in SCC=CCBr 234.7, N-H in ammonia (N) 448.6; ΔH 660.2 - 683.3 = -23.1 kJ/mol